**Calculated reaction energies (gas phase, 298.15 K, ±2 kJ/mol)**

| reaction | type | reaction enthalpy (kJ/mol) | Gibbs energy of reaction (kJ/mol) |
| --- | --- | --- | --- |
| CC(=O)CC(C)N + methanol, CO → COC(C)(O)CC(C)N | addition of methanol to the carbonyl group | -45.3 | 14.1 |
| CC(=O)CC(C)N + chlorine, ClCl → CC(=O)CC(C)(N)Cl + hydrogen chloride, Cl | chlorination of a saturated carbon | -151.3 | -145.7 |
| CC(=O)CC(C)N + methane, C → acetone, CC(C)=O + CC(C)N | exchange of groups with methane | 16.5 | 7.1 |
| CC(=O)CC(C)N + hydrogen cyanide, C#N → CC(N)CC(C)(O)C#N | addition of hydrogen cyanide to the carbonyl group | -58.2 | -6.6 |
| CC(=O)CC(C)N + chlorine, ClCl → CC(=O)CC(N)CCl + hydrogen chloride, Cl | chlorination of a saturated carbon | -120.3 | -117.8 |
| CC(=O)CC(C)N + methylamine, CN → CN=C(C)CC(C)N + water, O | imine formation with methylamine | 0.0 | 5.4 |
| CC(=O)CC(C)N + water, O → CC(N)CC(C)(O)O | hydration of the carbonyl group | -31.8 | 21.4 |
| CC(=O)CC(C)N + hydrogen, [H][H] → CC(N)CC(C)O | hydrogenation of the C=O bond | -59.6 | -18.5 |